Bond strengths of COC(=O)CCCOS(=O)(=O)O (calculated, isolated molecules, 298.15 K, ±0.5 kcal/mol)

bond: radicals formed, bond dissociation enthalpy (kcal/mol)
- O-H: COC(=O)CCCOS([O])(=O)=O + hydrogen atom ([H]), 114.3
- C-O: methoxy radical (C[O]) + O=[C]CCCOS(=O)(=O)O, 105.8
- C-H: COC(=O)C[CH]COS(=O)(=O)O + hydrogen atom ([H]), 101.2
- C-H: [CH2]OC(=O)CCCOS(=O)(=O)O + hydrogen atom ([H]), 101.2
- C-C: CO[C]=O + [CH2]CCOS(=O)(=O)O, 100.5
- C-H: COC(=O)CC[CH]OS(=O)(=O)O + hydrogen atom ([H]), 99.6
- C-C: [CH2]CC(=O)OC + [CH2]OS(=O)(=O)O, 98.8
- O-S: COC(=O)CCCO[S](=O)=O + hydroxyl radical ([OH]), 98.7
- C-O: [CH2]CCC(=O)OC + [O]S(=O)(=O)O, 97.7
- C-H: COC(=O)[CH]CCOS(=O)(=O)O + hydrogen atom ([H]), 96.0
- C-C: [CH2]C(=O)OC + [CH2]COS(=O)(=O)O, 93.7
- C-O: methyl radical ([CH3]) + [O]C(=O)CCCOS(=O)(=O)O, 92.6
- O-S: COC(=O)CCC[O] + O=[S](=O)O, 90.4